Electron affinities of radicals (computed, gas phase, 298.15 K, ±0.02 eV)

radical,anion,electron affinity (eV)
C=C[C](C=O)C(C)(C)C,C=C[C-](C=O)C(C)(C)C,1.875